Effects of one substituent, calculated (isolated molecules, 298.15 K, machine-learned potential, ±0.6 kcal/mol)

**Bond dissociation enthalpy**

substituent: molecule; product; bond dissociation enthalpy (kcal/mol)
benzyl: NCNC(=O)NCCc1ccccc1; NCNC(=O)[N]CCc1ccccc1 + [H]; 103.6
methoxy: COCNC(=O)NCN; COC[N]C(=O)NCN + [H]; 104.7
nitro: NCNC(=O)NC[N+](=O)[O-]; NCNC(=O)[N]C[N+](=O)[O-] + [H]; 107.2
vinyl: C=CCNC(=O)NCN; C=CC[N]C(=O)NCN + [H]; 101.9
bromo: NCNC(=O)NCBr; NCNC(=O)[N]CBr + [H]; 104.1
dimethylamino: CN(C)CNC(=O)NCN; CN(C)C[N]C(=O)NCN + [H]; 106.9
hydroxymethyl: NCNC(=O)NCCO; NCNC(=O)[N]CCO + [H]; 102.8
tert-butyl: CC(C)(C)CNC(=O)NCN; CC(C)(C)C[N]C(=O)NCN + [H]; 101.5
mercapto: NCNC(=O)NCS; NCNC(=O)[N]CS + [H]; 101.2
H: CNC(=O)NCN; C[N]C(=O)NCN + [H]; 101.3
methyl: CCNC(=O)NCN; CC[N]C(=O)NCN + [H]; 101.4
cyclopropyl: NCNC(=O)NCC1CC1; NCNC(=O)[N]CC1CC1 + [H]; 102.9
carbamoyl: NCNC(=O)NCC(N)=O; NCNC(=O)[N]CC(N)=O + [H]; 103.3
formyl: NCNC(=O)NCC=O; NCNC(=O)[N]CC=O + [H]; 104.2
hydroxy: NCNC(=O)NCO; NCNC(=O)[N]CO + [H]; 104.5
trifluoromethyl: NCNC(=O)NCC(F)(F)F; NCNC(=O)[N]CC(F)(F)F + [H]; 103.3
acetamido: CC(=O)NCNC(=O)NCN; CC(=O)NC[N]C(=O)NCN + [H]; 106.4
methylthio: CSCNC(=O)NCN; CSC[N]C(=O)NCN + [H]; 101.7
methylsulfonyl: CS(=O)(=O)CNC(=O)NCN; CS(=O)(=O)C[N]C(=O)NCN + [H]; 105.9
fluoro: NCNC(=O)NCF; NCNC(=O)[N]CF + [H]; 104.1
cyano: N#CCNC(=O)NCN; N#CC[N]C(=O)NCN + [H]; 103.0
carboxy: NCNC(=O)NCC(=O)O; NCNC(=O)[N]CC(=O)O + [H]; 104.0
ethynyl: C#CCNC(=O)NCN; C#CC[N]C(=O)NCN + [H]; 102.2
acetyl: CC(=O)CNC(=O)NCN; CC(=O)C[N]C(=O)NCN + [H]; 102.8
aminomethyl: NCCNC(=O)NCN; NCC[N]C(=O)NCN + [H]; 103.1
phenyl: NCNC(=O)NCc1ccccc1; NCNC(=O)[N]Cc1ccccc1 + [H]; 102.2
amino: NCNC(=O)NCN; NC[N]C(=O)NCN + [H]; 103.0
methoxycarbonyl: COC(=O)CNC(=O)NCN; COC(=O)C[N]C(=O)NCN + [H]; 104.2
ethyl: CCCNC(=O)NCN; CCC[N]C(=O)NCN + [H]; 101.8
chloro: NCNC(=O)NCCl; NCNC(=O)[N]CCl + [H]; 104.6
acetoxy: CC(=O)OCNC(=O)NCN; CC(=O)OC[N]C(=O)NCN + [H]; 103.9
isopropyl: CC(C)CNC(=O)NCN; CC(C)C[N]C(=O)NCN + [H]; 101.5

substituent: molecule; product; bond dissociation enthalpy (kcal/mol)
4-chlorophenyl: CCC=C=CCc1ccc(Cl)cc1; [CH]=C=CCC + [CH2]c1ccc(Cl)cc1; 67.0
cyanomethyl: CCC=C=CCCC#N; [CH]=C=CCC + [CH2]CC#N; 80.7
H: CC=C=CCC; [CH3] + [CH]=C=CCC; 79.6
methyl: CCC=C=CCC; [CH2]C + [CH]=C=CCC; 78.5
fluoro: CCC=C=CCF; [CH]=C=CCC + [CH2]F; 80.6
2-thienyl: CCC=C=CCc1cccs1; [CH]=C=CCC + [CH2]c1cccs1; 64.2

**Proton affinity**

substituent: molecule; product; proton affinity (kcal/mol)
2-thienyl: CS(=O)(=O)CPc1cccs1; CS(=O)(=O)C[PH2+]c1cccs1; 210.2
2-hydroxyethyl: CS(=O)(=O)CPCCO; CS(=O)(=O)C[PH2+]CCO; 213.0
dimethylphosphino: CP(C)PCS(C)(=O)=O; CP(C)[PH2+]CS(C)(=O)=O; 212.9
phenoxy: CS(=O)(=O)CPOc1ccccc1; CS(=O)(=O)C[PH2+]Oc1ccccc1; 209.2
4-pyridyl: CS(=O)(=O)CPc1ccncc1; CS(=O)(=O)C[PH2+]c1ccncc1; 206.1
H: CS(=O)(=O)CP; CS(=O)(=O)C[PH3+]; 196.6